# Proton affinities (calculated, gas phase, 298.15 K, machine-learned potential, ±0.02 eV)

## CCC=C(C)O

| ion formed | atom | proton affinity (eV) |
| --- | --- | --- |
| CCC=C(C)[OH2+] | O | 7.896 |

## CCC=C(O)CN

| ion formed | atom | proton affinity (eV) |
| --- | --- | --- |
| CCC=C(O)C[NH3+] | N | 9.559 |

## COCC=C(C)O

| ion formed | atom | proton affinity (eV) |
| --- | --- | --- |
| C[OH+]CC=C(C)O | O | 8.846 |

## CSC=C(C)O

| ion formed | atom | proton affinity (eV) |
| --- | --- | --- |
| C[SH+]C=C(C)O | S | 8.822 |
| CSC=C(C)[OH2+] | O | 7.629 |

## CSCC(O)=CC(F)F

| ion formed | atom | proton affinity (eV) |
| --- | --- | --- |
| C[SH+]CC(O)=CC(F)F | S | 8.595 |
| CSCC([OH2+])=CC(F)F | O | 8.004 |

## N#CC=C(O)CB(O)O

| ion formed | atom | proton affinity (eV) |
| --- | --- | --- |
| [NH+]#CC=C(O)CB(O)O | N | 8.863 |
| N#CC=C(O)CB(O)[OH2+] | O | 8.123 |
| N#CC=C([OH2+])CB(O)O | O | 7.905 |

## NC(=O)CC(O)=CCF

| ion formed | atom | proton affinity (eV) |
| --- | --- | --- |
| NC(=[OH+])CC(O)=CCF | O | 9.311 |

## NC(=O)CC(O)=CCO

| ion formed | atom | proton affinity (eV) |
| --- | --- | --- |
| NC(=[OH+])CC(O)=CCO | O | 9.574 |